## Computed conformers (gas phase, atoms numbered as in the SMILES, hydrogens last, machine-learned potential, ±0.1 kcal/mol)

### CC/C(CO)=N/C

| conformer | shape | energy above the lowest (kcal/mol) |
| --- | --- | --- |
| 1 | C1-C2-C3-C4 -73°; C2-C3-C4-O5 -10°; C3-C4-O5-H15 179° | 0.00 |
| 2 | C1-C2-C3-C4 -177°; C2-C3-C4-O5 104°; C3-C4-O5-H15 56° | 0.08 |
| 3 | C1-C2-C3-C4 -83°; C2-C3-C4-O5 -71°; C3-C4-O5-H15 -60° | 0.93 |
| 4 | C1-C2-C3-C4 -70°; C2-C3-C4-O5 -122°; C3-C4-O5-H15 57° | 0.93 |

### O=[N+]([O-])C[C@H]1C[C@H]2CCC[C@H](NO)[C@@]2(OC(F)F)S1

| conformer | shape | energy above the lowest (kcal/mol) |
| --- | --- | --- |
| 1 | O1-N2-C4-C5 -112°; N2-C4-C5-C6 65°; C10-C11-N12-O13 73°; C11-N12-O13-H34 -127°; C11-C14-O15-C16 68°; C6 on C7 equatorial; N12 on C11 axial; O15 on C14 equatorial; S19 on C14 axial | 0.00 |
| 2 | O1-N2-C4-C5 -107°; N2-C4-C5-C6 66°; C10-C11-N12-O13 74°; C11-N12-O13-H34 -125°; C11-C14-O15-C16 88°; C6 on C7 equatorial; N12 on C11 axial; O15 on C14 equatorial; S19 on C14 axial | 2.70 |
| 3 | O1-N2-C4-C5 -108°; N2-C4-C5-C6 66°; C10-C11-N12-O13 -65°; C11-N12-O13-H34 -116°; C11-C14-O15-C16 63°; C6 on C7 equatorial; N12 on C11 axial; O15 on C14 equatorial; S19 on C14 axial | 2.83 |
| 4 | O1-N2-C4-C5 74°; N2-C4-C5-C6 62°; C10-C11-N12-O13 61°; C11-N12-O13-H34 123°; C11-C14-O15-C16 -164°; C6 on C7 axial; N12 on C11 equatorial; O15 on C14 axial; S19 on C14 equatorial | 3.26 |
| 5 | O1-N2-C4-C5 -110°; N2-C4-C5-C6 62°; C10-C11-N12-O13 60°; C11-N12-O13-H34 126°; C11-C14-O15-C16 175° | 3.40 |

### O=[N+]([O-])C[C@H]1C[C@H]2CCC[C@@H](NO)[C@@]2(OC(F)F)S1

| conformer | shape | energy above the lowest (kcal/mol) |
| --- | --- | --- |
| 1 | O1-N2-C4-C5 -113°; N2-C4-C5-C6 64°; C10-C11-N12-O13 -76°; C11-N12-O13-H34 -113°; C11-C14-O15-C16 63°; C6 on C7 equatorial; N12 on C11 equatorial; O15 on C14 equatorial; S19 on C14 axial | 0.00 |
| 2 | O1-N2-C4-C5 -17°; N2-C4-C5-C6 -179°; C10-C11-N12-O13 -75°; C11-N12-O13-H34 -113°; C11-C14-O15-C16 64°; C6 on C7 equatorial; N12 on C11 equatorial; O15 on C14 equatorial; S19 on C14 axial | 0.61 |
| 3 | O1-N2-C4-C5 86°; N2-C4-C5-C6 -59°; C10-C11-N12-O13 -75°; C11-N12-O13-H34 -114°; C11-C14-O15-C16 65°; C6 on C7 equatorial; N12 on C11 equatorial; O15 on C14 equatorial; S19 on C14 axial | 1.32 |
| 4 | O1-N2-C4-C5 161°; N2-C4-C5-C6 -178°; C10-C11-N12-O13 79°; C11-N12-O13-H34 -121°; C11-C14-O15-C16 84°; C6 on C7 equatorial; N12 on C11 equatorial; O15 on C14 equatorial; S19 on C14 axial | 1.52 |
| 5 | O1-N2-C4-C5 -93°; N2-C4-C5-C6 -60°; C10-C11-N12-O13 -73°; C11-N12-O13-H34 123°; C11-C14-O15-C16 -85°; C6 on C7 equatorial; N12 on C11 equatorial; O15 on C14 equatorial; S19 on C14 axial | 5.07 |

### CSc1ccc([S@](C)=O)[nH]1

| conformer | shape | energy above the lowest (kcal/mol) |
| --- | --- | --- |
| 1 | C1-S2-C3-C4 -91°; C5-C6-S7-C8 -81° | 0.00 |
| 2 | C1-S2-C3-C4 95°; C5-C6-S7-C8 -81° | 0.16 |
| 3 | C1-S2-C3-C4 -4°; C5-C6-S7-C8 83° | 5.20 |

### C[C@H](CCc1ccccc1)[C@H](c1cnsc1)S(N)(=O)=O

| conformer | shape | energy above the lowest (kcal/mol) |
| --- | --- | --- |
| 1 | C1-C2-C3-C4 172°; C2-C3-C4-C5 -177°; C3-C4-C5-C6 -78°; C1-C2-C11-C12 62°; C2-C11-C12-C13 105° | 0.00 |
| 2 | C1-C2-C3-C4 -50°; C2-C3-C4-C5 -63°; C3-C4-C5-C6 114°; C1-C2-C11-C12 -40°; C2-C11-C12-C13 112° | 0.10 |
| 3 | C1-C2-C3-C4 67°; C2-C3-C4-C5 62°; C3-C4-C5-C6 -103°; C1-C2-C11-C12 61°; C2-C11-C12-C13 105° | 0.24 |
| 4 | C1-C2-C3-C4 79°; C2-C3-C4-C5 60°; C3-C4-C5-C6 -114°; C1-C2-C11-C12 -162°; C2-C11-C12-C13 87° | 1.01 |

### COC(=O)c1[nH]nc(O[C@H]2[C@H]3[C@H](/C=N\O)CCC[C@]32O)c1N

| conformer | shape | energy above the lowest (kcal/mol) |
| --- | --- | --- |
| 1 | C1-O2-C3-O4 0°; O2-C3-C5-N6 -178°; N7-C8-O9-C10 4°; C8-O9-C10-C11 -153°; C11-C12-C13-N14 76° | 0.00 |
| 2 | C1-O2-C3-O4 1°; O2-C3-C5-N6 -179°; N7-C8-O9-C10 -3°; C8-O9-C10-C11 -148°; C11-C12-C13-N14 -57° | 0.53 |
| 3 | C1-O2-C3-O4 0°; O2-C3-C5-N6 2°; N7-C8-O9-C10 7°; C8-O9-C10-C11 78°; C11-C12-C13-N14 157° | 1.04 |
| 4 | C1-O2-C3-O4 0°; O2-C3-C5-N6 -3°; N7-C8-O9-C10 3°; C8-O9-C10-C11 -153°; C11-C12-C13-N14 -35° | 2.70 |
| 5 | C1-O2-C3-O4 0°; O2-C3-C5-N6 -179°; N7-C8-O9-C10 -3°; C8-O9-C10-C11 -156°; C11-C12-C13-N14 -34° | 2.70 |